**Reaction thermochemistry, calculated (gas phase, 298.15 K, ±0.03 eV)**

reaction	type	ΔH (eV)
CCC=CN=[N+]=[N-] + ClCl → [N-]=[N+]=NC=CCCCl + Cl	chlorination of a saturated carbon	-1.243
C=COC([SiH3])C=COC(C)=O + O → CC(=O)OC=CC([SiH3])OCCO	addition of water to the C=C bond	-0.308
CN(CCCO)C(=O)CS + C → CCN(C)C(=O)CS + CCO	exchange of groups with methane	0.246
FC(F)(F)N1CCOC(Cc2ccccc2)C1 + C → CC1CN(C(F)(F)F)CCO1 + Cc1ccccc1	exchange of groups with methane	0.125
CNC1CC(C)C1(C)F + ClCl → CNC1C(Cl)C(C)C1(C)F + Cl	chlorination of a saturated carbon	-1.360
COCc1ccc(-c2ccncc2)o1 + ClCl → COCc1oc(-c2ccncc2)cc1Cl + Cl	chlorination of the aromatic ring	-1.159